**Bond strengths, computed (isolated molecules, 298.15 K, some bonds left out, ±2 kJ/mol)**

O=C1NC(Cl)C1c1ccc(Cl)cc1:

bond: radicals formed | bond dissociation enthalpy (kJ/mol)
C-Cl: O=C1N[CH]C1c1ccc(Cl)cc1 + chlorine atom, [Cl] | 352
C-C: O=C1[CH]C(Cl)N1 + Clc1cc[c]cc1 | 438
C-Cl: O=C1NC(Cl)C1c1cc[c]cc1 + chlorine atom, [Cl] | 406
C-H: O=C1N[C](Cl)C1c1ccc(Cl)cc1 + hydrogen atom, [H] | 408
C-H: O=C1NC(Cl)[C]1c1ccc(Cl)cc1 + hydrogen atom, [H] | 360
C-H: O=C1NC(Cl)C1c1[c]cc(Cl)cc1 + hydrogen atom, [H] | 474
C-H: O=C1NC(Cl)C1c1c[c]c(Cl)cc1 + hydrogen atom, [H] | 481

OCc1ccc(S)cc1:

C-O: hydroxyl radical, [OH] + [CH2]c1ccc(S)cc1 | 337
C-C: [CH2]O + Sc1cc[c]cc1 | 417
C-S: OCc1cc[c]cc1 + sulfanyl radical, [SH] | 368
O-H: [O]Cc1ccc(S)cc1 + hydrogen atom, [H] | 440
C-H: O[CH]c1ccc(S)cc1 + hydrogen atom, [H] | 346
C-H: OCc1[c]cc(S)cc1 + hydrogen atom, [H] | 474
C-H: OCc1c[c]c(S)cc1 + hydrogen atom, [H] | 472
S-H: OCc1ccc([S])cc1 + hydrogen atom, [H] | 335

O=C(NCC(F)(F)F)OCS:

C-N: O=[C]OCS + [NH]CC(F)(F)F | 433
C-N: [NH]C(=O)OCS + [CH2]C(F)(F)F | 409
C-C: [CH2]NC(=O)OCS + F[C](F)F | 389
C-F: O=C(NC[C](F)F)OCS + fluorine atom, [F] | 535
C-O: O=[C]NCC(F)(F)F + [O]CS | 419
C-O: [O]C(=O)NCC(F)(F)F + [CH2]S | 355
C-S: [CH2]OC(=O)NCC(F)(F)F + sulfanyl radical, [SH] | 314
N-H: O=C([N]CC(F)(F)F)OCS + hydrogen atom, [H] | 461
C-H: O=C(N[CH]C(F)(F)F)OCS + hydrogen atom, [H] | 408
C-H: O=C(NCC(F)(F)F)O[CH]S + hydrogen atom, [H] | 407
S-H: O=C(NCC(F)(F)F)OC[S] + hydrogen atom, [H] | 368

O=C(C(O)c1cccc2onnc12)C1(C(F)F)CCC(CO)CN1:

C-C: O=[C]C1(C(F)F)CCC(CO)CN1 + O[CH]c1cccc2onnc12 | 256
C-O: O=C([CH]c1cccc2onnc12)C1(C(F)F)CCC(CO)CN1 + hydroxyl radical, [OH] | 345
C-C: O=C([CH]O)C1(C(F)F)CCC(CO)CN1 + [c]1cccc2onnc12 | 354
C-C: O=[C]C(O)c1cccc2onnc12 + OCC1CC[C](C(F)F)NC1 | 317
C-F: O=C(C(O)c1cccc2onnc12)C1([CH]F)CCC(CO)CN1 + fluorine atom, [F] | 508
C-O: [CH2]C1CCC(C(=O)C(O)c2cccc3onnc23)(C(F)F)NC1 + hydroxyl radical, [OH] | 400
C-H: O=C([C](O)c1cccc2onnc12)C1(C(F)F)CCC(CO)CN1 + hydrogen atom, [H] | 307
O-H: [O]C(C(=O)C1(C(F)F)CCC(CO)CN1)c1cccc2onnc12 + hydrogen atom, [H] | 449
C-H: O=C(C(O)c1[c]ccc2onnc12)C1(C(F)F)CCC(CO)CN1 + hydrogen atom, [H] | 481
C-H: O=C(C(O)c1c[c]cc2onnc12)C1(C(F)F)CCC(CO)CN1 + hydrogen atom, [H] | 475
C-H: O=C(C(O)c1cc[c]c2onnc12)C1(C(F)F)CCC(CO)CN1 + hydrogen atom, [H] | 486
C-H: O=C(C(O)c1cccc2onnc12)C1([C](F)F)CCC(CO)CN1 + hydrogen atom, [H] | 436
C-H: O=C(C(O)c1cccc2onnc12)C1(C(F)F)C[CH]C(CO)CN1 + hydrogen atom, [H] | 412
C-H: O=C(C(O)c1cccc2onnc12)C1(C(F)F)CC[C](CO)CN1 + hydrogen atom, [H] | 412
O-H: [O]CC1CCC(C(=O)C(O)c2cccc3onnc23)(C(F)F)NC1 + hydrogen atom, [H] | 444
N-H: O=C(C(O)c1cccc2onnc12)C1(C(F)F)CCC(CO)C[N]1 + hydrogen atom, [H] | 415

CSc1cccc(C(=O)OCBr)c1:

C-S: methyl radical, [CH3] + O=C(OCBr)c1cccc([S])c1 | 285
C-S: C[S] + O=C(OCBr)c1c[c]ccc1 | 362
C-C: CSc1c[c]ccc1 + O=[C]OCBr | 454
C-O: CSc1cccc([C]=O)c1 + [O]CBr | 403
C-O: CSc1cccc(C([O])=O)c1 + [CH2]Br | 361
C-Br: [CH2]OC(=O)c1cccc(SC)c1 + bromine atom, [Br] | 281
C-H: [CH2]Sc1cccc(C(=O)OCBr)c1 + hydrogen atom, [H] | 394
C-H: CSc1[c]ccc(C(=O)OCBr)c1 + hydrogen atom, [H] | 470
C-H: CSc1c[c]cc(C(=O)OCBr)c1 + hydrogen atom, [H] | 471
C-H: CSc1cc[c]c(C(=O)OCBr)c1 + hydrogen atom, [H] | 484
C-H: CSc1cccc(C(=O)O[CH]Br)c1 + hydrogen atom, [H] | 413
C-H: CSc1[c]c(C(=O)OCBr)ccc1 + hydrogen atom, [H] | 478

NCCC(N)CCO:

C-N: amino radical, [NH2] + [CH2]CC(N)CCO | 348
C-C: [CH2]N + [CH2]C(N)CCO | 336
C-C: [CH2]CN + N[CH]CCO | 344
C-N: NCC[CH]CCO + amino radical, [NH2] | 343
C-C: N[CH]CCN + [CH2]CO | 349
C-C: [CH2]C(N)CCN + [CH2]O | 364
C-O: [CH2]CC(N)CCN + hydroxyl radical, [OH] | 393
N-H: [NH]CCC(N)CCO + hydrogen atom, [H] | 414
C-H: N[CH]CC(N)CCO + hydrogen atom, [H] | 377
C-H: NC[CH]C(N)CCO + hydrogen atom, [H] | 409
C-H: NCC[C](N)CCO + hydrogen atom, [H] | 385
N-H: [NH]C(CCN)CCO + hydrogen atom, [H] | 412
C-H: NCCC(N)[CH]CO + hydrogen atom, [H] | 413
C-H: NCCC(N)C[CH]O + hydrogen atom, [H] | 383
O-H: NCCC(N)CC[O] + hydrogen atom, [H] | 438